## Computed conformers of NCc1nccc(C=O)n1 (gas phase, atoms numbered as in the SMILES, hydrogens last, ±0.1 kcal/mol)

conformer: shape, energy above the lowest (kcal/mol)
1: H11-N1-C2-C3 65°; N1-C2-C3-N4 35°; C6-C7-C8-O9 -1°, 0.00
2: H11-N1-C2-C3 63°; N1-C2-C3-N4 -170°; C6-C7-C8-O9 -1°, 0.05
3: H11-N1-C2-C3 60°; N1-C2-C3-N4 75°; C6-C7-C8-O9 0°, 0.28
4: H11-N1-C2-C3 168°; N1-C2-C3-N4 -33°; C6-C7-C8-O9 0°, 0.53
5: H11-N1-C2-C3 47°; N1-C2-C3-N4 162°; C6-C7-C8-O9 179°, 3.68

17
NCc1nccc(C=O)n1 conformer 1, 0.00 kcal/mol
N 1.1827 -0.9563 -2.7542
C 1.4359 -0.0515 -1.6484
C 0.4862 -0.1575 -0.4784
N 0.0219 -1.3737 -0.1756
C -0.7956 -1.4636 0.8748
C -1.1594 -0.3594 1.6291
C -0.6179 0.8528 1.2288
C -0.9285 2.1224 1.9518
O -1.6656 2.1698 2.9062
N 0.2026 0.9688 0.1831
H 0.2948 -0.7319 -3.1839
H 1.0913 -1.8989 -2.3981
H 1.4235 0.9773 -2.0004
H 2.4427 -0.2407 -1.2689
H -1.1640 -2.4525 1.1142
H -1.8219 -0.4179 2.4788
H -0.4286 3.0127 1.5412

17
NCc1nccc(C=O)n1 conformer 2, 0.05 kcal/mol
N -2.3514 0.9338 -1.4802
C -1.7522 -0.3780 -1.3626
C -0.4905 -0.4839 -0.5354
N 0.1599 -1.6536 -0.6072
C 1.2590 -1.7765 0.1331
C 1.7270 -0.7531 0.9468
C 0.9785 0.4110 0.9441
C 1.3693 1.5920 1.7701
O 2.3393 1.6002 2.4880
N -0.1296 0.5592 0.2104
H -1.7135 1.5594 -1.9542
H -2.4820 1.3308 -0.5589
H -1.5304 -0.7708 -2.3541
H -2.4781 -1.0672 -0.9266
H 1.7788 -2.7237 0.0686
H 2.6182 -0.8380 1.5491
H 0.6977 2.4584 1.6691

17
NCc1nccc(C=O)n1 conformer 3, 0.28 kcal/mol
N -2.2665 0.1999 -1.9619
C -1.3000 -0.8334 -1.6015
C -0.5070 -0.4969 -0.3681
N -1.1409 -0.6214 0.8057
C -0.4599 -0.2748 1.8974
C 0.8424 0.2005 1.8418
C 1.3997 0.2962 0.5771
C 2.7898 0.8021 0.3715
O 3.5012 1.1557 1.2800
N 0.7410 -0.0487 -0.5325
H -1.7879 1.0729 -2.1429
H -2.8966 0.3611 -1.1863
H -1.8417 -1.7613 -1.4288
H -0.6127 -0.9779 -2.4311
H -0.9767 -0.3855 2.8419
H 1.4049 0.4830 2.7183
H 3.1111 0.8285 -0.6808

17
NCc1nccc(C=O)n1 conformer 4, 0.53 kcal/mol
N 1.0974 -0.9114 2.6779
C 0.4603 -1.4519 1.4879
C 0.0947 -0.3531 0.5319
N -0.2496 0.8261 1.0548
C -0.5933 1.7895 0.1974
C -0.6043 1.5923 -1.1733
C -0.2484 0.3230 -1.6058
C -0.2340 -0.0313 -3.0566
O -0.5239 0.7533 -3.9267
N 0.1026 -0.6545 -0.7703
H 1.1644 -1.6217 3.3926
H 0.5364 -0.1532 3.0431
H 1.1404 -2.1275 0.9737
H -0.4621 -2.0142 1.6880
H -0.8694 2.7416 0.6308
H -0.8741 2.3628 -1.8786
H 0.0629 -1.0699 -3.2666